**Calculated dissociation curves (gas phase, molecules kept rigid in the shapes that they have in contact, zero with the same shapes far apart, from a machine-learned potential, ±0.1 kcal/mol)**

CC(=O)NC=S and acetonitrile (CC#N), S···C

| distance (Å) | energy (kcal/mol) |
| --- | --- |
| 3.34 | -4.7 |
| 3.54 | -6.4 |
| 3.74 | -6.9 |
| 3.94 | -6.6 |
| 4.14 | -6.1 |
| 4.44 | -5.1 |
| 4.74 | -4.1 |
| 5.24 | -2.9 |
| 5.74 | -2.0 |
| 6.74 | -1.0 |
| 7.74 | -0.6 |
| 9.74 | -0.2 |

C#CC(Cl)Cl and acetone (CC(C)=O), Cl···C

| distance (Å) | energy (kcal/mol) |
| --- | --- |
| 3.01 | -2.6 |
| 3.21 | -5.2 |
| 3.41 | -5.8 |
| 3.61 | -5.5 |
| 3.81 | -4.8 |
| 4.11 | -3.7 |
| 4.41 | -2.8 |
| 4.91 | -1.7 |
| 5.41 | -1.1 |
| 6.41 | -0.5 |
| 7.41 | -0.3 |
| 9.41 | -0.1 |

C=NCC1CC1 and ethane (CC), N···C

| distance (Å) | energy (kcal/mol) |
| --- | --- |
| 3.18 | -0.9 |
| 3.38 | -1.9 |
| 3.58 | -2.1 |
| 3.78 | -2.0 |
| 3.98 | -1.7 |
| 4.28 | -1.3 |
| 4.58 | -0.9 |
| 5.08 | -0.5 |
| 5.58 | -0.3 |
| 6.58 | -0.1 |
| 7.58 | -0.1 |
| 9.58 | 0.0 |

hydrogen sulfide (S) and c1cnc[nH]1, S···N

| distance (Å) | energy (kcal/mol) |
| --- | --- |
| 3.04 | -2.3 |
| 3.24 | -4.3 |
| 3.44 | -4.8 |
| 3.64 | -4.5 |
| 3.84 | -4.0 |
| 4.14 | -3.1 |
| 4.44 | -2.3 |
| 4.94 | -1.4 |
| 5.44 | -0.9 |
| 6.44 | -0.4 |
| 7.44 | -0.2 |
| 9.44 | -0.1 |

CC#CC1C=C1 and aniline (Nc1ccccc1), C···C

| distance (Å) | energy (kcal/mol) |
| --- | --- |
| 2.93 | -4.3 |
| 3.13 | -6.4 |
| 3.33 | -6.9 |
| 3.53 | -6.6 |
| 3.73 | -5.9 |
| 4.03 | -4.7 |
| 4.33 | -3.6 |
| 4.83 | -2.2 |
| 5.33 | -1.3 |
| 6.33 | -0.5 |
| 7.33 | -0.2 |
| 9.33 | 0.0 |

pyrimidine (c1cncnc1) and benzene (c1ccccc1), C···C

| distance (Å) | energy (kcal/mol) |
| --- | --- |
| 3.00 | -1.8 |
| 3.20 | -3.5 |
| 3.40 | -3.9 |
| 3.60 | -3.7 |
| 3.80 | -3.2 |
| 4.10 | -2.5 |
| 4.40 | -1.8 |
| 4.90 | -1.1 |
| 5.40 | -0.6 |
| 6.40 | -0.3 |
| 7.40 | -0.1 |
| 9.40 | 0.0 |